Calculated isomers (isolated molecules, 298.15 K, ±0.9 kJ/mol)

**C9H13N**

isomer: enthalpy above the lowest of these (kJ/mol)
N#C[C@H]1C[C@@H]2CCCC[C@@H]21: 0
N#C[C@H]1C[C@H]2CCCC[C@H]21: 1
N#C[C@H]1C[C@H]2CCCC[C@@H]21: 21
N#C[C@H]1C[C@@H]2CCCC[C@H]21: 23

**C6H7F2NO2**

NC(=O)/C=C\[C@H](C=O)C(F)F: 0
NC(=O)/C=C/[C@H](C=O)C(F)F: 8

**C12H19N3OS**

CS[C@H]1CO[C@@H]2C[C@@]21Cc1cn(C(C)C)nn1: 0
CS[C@H]1CO[C@H]2C[C@]21Cc1cn(C(C)C)nn1: 1